Distorted molecules: calculated positions (Å), displacements from the relaxed shape (Å), forces (kcal/mol/Å, ±0.2) and work on the way back, half of force times distance (kcal/mol); atoms in the order of the SMILES, hydrogens last

# CC#C[C@H]1C(=O)OC[C@@H]1CN

22
positions, displacements, forces, work
C -2.929 -0.156 -2.719 0.000 0.000 0.000 -1.1 0.3 -0.5 0.0
C -1.748 -0.383 -1.894 0.000 0.000 0.000 1.7 -0.3 1.2 0.0
C -0.761 -0.582 -1.230 0.000 0.000 0.000 -1.1 0.3 -1.1 0.0
C 0.427 -0.784 -0.420 0.000 0.000 0.000 0.0 0.2 0.8 0.0
C 1.727 -0.845 -1.227 0.000 0.000 0.000 -0.9 -0.8 -1.0 0.0
O 1.898 -1.293 -2.319 0.000 0.000 0.000 0.0 0.3 0.7 0.0
O 2.725 -0.309 -0.486 0.000 0.000 0.000 -0.1 1.1 3.8 0.0
C 2.229 0.142 0.788 0.000 0.000 0.000 10.4 -38.4 33.8 0.0
C 0.726 0.313 0.602 0.000 0.000 0.000 1.5 -2.9 1.5 0.0
C -0.064 0.206 1.887 0.000 0.000 0.000 -0.1 0.7 0.3 0.0
N 0.371 1.247 2.817 0.000 0.000 0.000 -0.3 0.3 -0.1 0.0
H -3.482 0.716 -2.372 0.000 0.000 0.000 0.3 -0.4 -0.2 0.0
H -2.641 0.012 -3.755 0.000 0.000 0.000 0.0 0.0 0.2 0.0
H -3.594 -1.017 -2.686 0.000 0.000 0.000 0.1 0.1 0.0 0.0
H 0.360 -1.746 0.103 0.000 0.000 0.000 0.2 0.2 -0.1 0.0
H 2.472 -0.691 1.617 0.023 -0.075 0.076 -12.1 41.3 -40.6 3.2
H 2.750 1.058 1.041 0.000 0.000 0.000 1.0 -1.8 1.6 0.0
H 0.531 1.280 0.129 0.000 0.000 0.000 0.5 0.2 0.1 0.0
H -1.133 0.234 1.652 0.000 0.000 0.000 -0.4 0.1 0.0 0.0
H 0.142 -0.763 2.348 0.000 0.000 0.000 0.2 0.1 -0.3 0.0
H -0.067 1.124 3.719 0.000 0.000 0.000 0.2 0.0 -0.2 0.0
H 0.084 2.158 2.479 0.000 0.000 0.000 0.0 -0.6 0.2 0.0

Sum of the work: 3.2 kcal/mol. Energy above the relaxed shape: 3.6 kcal/mol

# O=CCSC(=O)Cc1ccc(F)cc1

23
positions, displacements, forces, work
O -3.796 -0.615 -2.352 0.008 0.051 0.192 51.6 -22.6 -5.1 0.9
C -2.584 -0.885 -2.211 0.090 -0.011 -0.028 -87.9 69.7 9.6 4.5
C -2.110 -2.139 -1.772 0.070 0.095 -0.013 44.2 -88.8 1.8 2.7
S -1.396 -2.128 -0.065 0.058 0.011 0.045 -34.1 -1.1 -22.2 1.5
C 0.150 -1.575 -0.496 -0.039 0.060 0.064 -62.4 -25.4 -240.4 7.2
O 0.562 -1.402 -1.704 0.011 0.103 -0.002 -41.4 -12.6 66.3 0.9
C 0.995 -1.304 0.445 -0.072 0.035 -0.193 153.2 20.4 291.6 33.3
C 1.117 0.121 0.894 0.030 -0.028 -0.001 -38.7 100.2 2.6 2.0
C 0.263 0.754 1.933 -0.109 0.059 -0.024 103.9 -28.1 -99.6 5.3
C 0.432 2.088 2.088 0.068 0.020 -0.094 -121.7 12.9 104.7 8.9
C 0.975 2.895 1.164 -0.103 0.017 -0.156 -53.7 98.6 149.1 8.0
F 1.151 4.196 1.427 0.071 -0.008 -0.102 -22.5 20.5 2.8 1.0
C 1.727 2.404 0.318 -0.067 0.033 0.069 138.4 -14.3 -202.7 11.9
C 1.827 1.094 0.119 0.035 0.096 0.078 -3.2 -155.3 -27.0 8.6
H -1.917 -0.072 -2.153 0.009 -0.006 -0.022 28.3 26.5 -11.8 -0.2
H -1.347 -2.651 -2.440 0.047 -0.079 -0.006 -13.0 24.6 18.2 1.3
H -2.931 -2.808 -1.764 0.072 0.136 -0.032 -20.8 -17.0 8.6 2.0
H 0.795 -1.779 1.606 0.100 0.089 0.092 -6.5 11.5 -71.8 3.1
H 2.027 -1.632 0.384 -0.038 0.071 -0.016 0.2 -8.4 -25.9 0.1
H -0.234 0.104 2.518 -0.049 0.058 -0.102 -44.5 -34.9 52.7 2.6
H -0.237 2.501 2.956 -0.055 -0.006 -0.047 37.6 -5.3 -38.2 0.1
H 2.231 3.040 -0.430 -0.104 -0.003 -0.031 -2.3 -3.1 16.9 0.1
H 2.346 0.569 -0.737 0.011 -0.013 0.059 -4.8 32.1 19.8 -0.3

Sum of the work: 105.6 kcal/mol. Energy above the relaxed shape: 100.5 kcal/mol

# O=COC(=O)CC(=O)O

13
positions, displacements, forces, work
O 1.951 2.765 1.141 0.000 0.000 0.000 -1.7 -2.7 -0.4 0.0
C 0.892 2.256 0.979 0.000 0.000 0.000 1.5 8.3 1.1 0.0
O 0.798 0.884 0.827 0.000 0.000 0.000 -19.8 -6.8 1.1 0.0
C -0.461 0.342 0.806 0.000 0.000 0.000 -101.5 70.3 41.4 0.0
O -1.544 0.975 1.197 -0.098 0.058 0.036 128.7 -74.1 -46.1 9.3
C -0.401 -1.067 0.292 0.000 0.000 0.000 -6.0 4.4 3.4 0.0
C -0.206 -1.059 -1.205 0.000 0.000 0.000 -0.3 0.5 -1.4 0.0
O -0.250 -0.083 -1.901 0.000 0.000 0.000 0.4 0.3 -0.2 0.0
O 0.006 -2.302 -1.667 0.000 0.000 0.000 -0.1 0.3 0.5 0.0
H -0.073 2.758 0.914 0.000 0.000 0.000 -0.7 -1.0 0.0 0.0
H 0.422 -1.608 0.755 0.000 0.000 0.000 -0.1 1.1 0.5 0.0
H -1.334 -1.574 0.524 0.000 0.000 0.000 -0.2 -0.3 -0.1 0.0
H 0.101 -2.228 -2.626 0.000 0.000 0.000 0.0 -0.1 0.4 0.0

Sum of the work: 9.3 kcal/mol. Energy above the relaxed shape: 10.7 kcal/mol

# O=C1N[C@H](O)[C@H]1[C@H]1CO1

16
positions, displacements, forces, work
O 0.822 1.130 2.457 0.009 -0.020 -0.001 -9.5 -5.6 6.0 0.0
C 0.264 0.367 1.716 -0.011 -0.027 0.017 38.9 23.6 -17.1 0.7
N -0.941 -0.257 1.691 -0.011 0.013 -0.040 -10.7 12.2 56.9 1.0
C -0.821 -0.719 0.390 0.026 0.038 0.032 -33.1 -33.3 -91.6 2.5
O -0.975 -2.144 0.167 0.048 -0.016 -0.029 -0.3 29.5 10.4 0.4
C 0.621 -0.165 0.276 0.030 0.010 -0.028 -27.5 -6.3 25.1 0.8
C 0.870 0.862 -0.786 -0.024 0.015 -0.040 34.6 -21.3 38.5 1.3
C 0.380 0.727 -2.125 0.010 0.006 -0.022 -38.7 -29.3 15.5 0.5
O -0.205 1.620 -1.160 0.004 -0.026 0.013 -28.9 26.1 -12.8 0.5
H -1.739 -0.069 2.301 0.000 0.018 -0.003 7.7 -6.7 -12.3 0.0
H -1.549 -0.243 -0.341 -0.007 0.027 -0.020 20.7 -14.6 20.3 0.5
H -0.465 -2.577 0.855 -0.001 0.002 0.020 1.3 -3.0 0.9 0.0
H 1.334 -0.979 0.313 -0.023 -0.029 -0.013 7.4 0.5 -3.7 0.1
H 1.771 1.418 -0.620 -0.039 0.012 -0.027 11.2 6.0 -0.2 0.2
H 0.867 1.181 -2.913 -0.033 0.002 0.014 20.8 20.3 -33.8 0.6
H -0.276 -0.113 -2.350 -0.020 0.015 -0.002 6.2 1.9 -2.0 0.0

Sum of the work: 9.0 kcal/mol. Energy above the relaxed shape: 8.9 kcal/mol